Distorted molecules, calculated positions (Å) and forces (kJ/mol/Å, ±0.9). Atoms in the order of the SMILES, hydrogens last

O=[N+]([O-])c1ccc([C@H](CCl)c2ccccc2)cc1

Energy above the relaxed shape: 42.4 kJ/mol

atom x y z Fx Fy Fz
O1 -4.390 -1.947 2.611 21.3 -31.1 45.1
N2 -4.270 -0.969 1.895 -2.0 -81.9 -42.1
O3 -5.136 -0.132 1.752 -5.9 69.8 -13.3
C4 -3.049 -0.892 1.080 -5.1 138.5 -53.4
C5 -2.915 0.197 0.198 -157.2 118.0 12.4
C6 -1.782 0.345 -0.562 87.0 -222.3 137.0
C7 -0.753 -0.646 -0.418 -35.0 150.3 -112.7
C8 0.498 -0.449 -1.226 4.4 166.3 -59.9
C9 1.353 -1.634 -1.423 97.9 -146.2 -10.7
Cl10 0.496 -2.926 -2.298 -20.3 -29.3 -29.0
C11 1.402 0.638 -0.652 -23.7 -33.7 195.4
C12 2.033 1.591 -1.422 -48.8 -33.3 -146.0
C13 2.882 2.548 -0.895 -47.8 -54.6 39.5
C14 3.090 2.550 0.474 142.1 80.6 67.2
C15 2.504 1.590 1.308 -40.5 24.3 -101.3
C16 1.637 0.646 0.746 38.0 49.3 -14.0
C17 -0.924 -1.707 0.416 106.2 -168.1 73.8
C18 -2.054 -1.824 1.202 -101.4 -133.7 123.4
H19 -3.744 0.963 0.133 101.3 -108.1 15.8
H20 -1.611 1.167 -1.188 1.0 93.7 -75.9
H21 0.206 -0.056 -2.217 -3.4 -38.5 21.7
H22 1.695 -2.116 -0.494 -10.8 46.0 -18.1
H23 2.240 -1.416 -2.028 -27.4 14.2 22.7
H24 1.829 1.564 -2.504 20.2 14.1 44.4
H25 3.328 3.245 -1.567 33.9 45.6 -7.8
H26 3.821 3.291 0.894 -92.0 -73.9 -29.6
H27 2.673 1.640 2.366 4.8 -14.1 27.8
H28 1.143 -0.043 1.419 -6.5 -13.7 -20.7
H29 -0.148 -2.513 0.501 -80.2 94.5 -13.3
H30 -2.252 -2.662 1.914 49.9 77.3 -78.6

Bond to hydrogen, length, relaxed length, force on H away from its neighbour:
C5–H19 1.131 1.078 -148.4
C6–H20 1.047 1.082 119.1
C8–H21 1.105 1.093 -32.2
C9–H22 1.101 1.088 -38.8
C9–H23 1.096 1.086 -31.9
C12–H24 1.101 1.083 -47.7
C13–H25 1.066 1.081 48.9
C14–H26 1.122 1.080 -119.8
C15–H27 1.073 1.080 27.5
C16–H28 1.082 1.082 -1.2
C17–H29 1.122 1.080 -124.4
C18–H30 1.117 1.079 -116.9

O=S(=O)(O)Oc1ccc(C(F)(F)F)cc1

Energy above the relaxed shape: 593.5 kJ/mol

atom x y z Fx Fy Fz
O1 -2.378 2.510 0.555 -86.1 -175.0 554.4
S2 -1.837 2.615 -0.682 -500.4 61.4 -727.4
O3 -2.732 3.147 -1.656 106.5 107.4 17.7
O4 -0.558 3.369 -0.591 373.0 30.9 310.2
O5 -1.562 1.278 -1.497 308.2 -128.5 142.2
C6 -0.620 0.389 -0.852 -960.0 -107.6 393.8
C7 0.628 0.326 -0.941 599.1 502.7 -679.1
C8 1.466 -0.559 -0.432 -297.0 -479.8 469.7
C9 0.975 -1.598 0.452 -772.2 1071.0 -629.9
C10 1.783 -2.443 1.009 846.3 -240.0 399.4
F11 1.057 -3.384 1.320 -128.5 -598.4 237.5
F12 3.012 -2.996 0.321 -321.1 186.8 155.5
F13 2.292 -1.817 2.238 -17.9 -151.7 -206.0
C14 -0.567 -1.489 0.793 589.5 489.4 -513.3
C15 -1.286 -0.446 0.151 156.6 -221.0 53.9
H16 -0.264 3.198 0.411 -43.3 84.5 -288.8
H17 1.000 1.061 -1.833 -32.5 -157.0 215.4
H18 2.387 -0.838 -0.618 470.0 29.4 -172.9
H19 -0.835 -2.258 1.312 -255.3 -371.9 326.4
H20 -2.322 -0.465 0.440 -34.8 67.3 -58.6

Bond to hydrogen, length, relaxed length, force on H away from its neighbour:
O4–H16 1.058 0.965 -299.2
C7–H17 1.214 1.079 -263.2
C8–H18 0.980 1.080 466.1
C14–H19 0.966 1.080 542.4
C15–H20 1.076 1.079 16.6